## Enthalpies of isomers (calculated, isolated molecules, 298.15 K, machine-learned potential, ±0.02 eV)

### C6H10ClFO2

| isomer | enthalpy above the lowest of these (eV) |
| --- | --- |
| C[C@H](CF)OC(=O)CCCl | 0.000 |
| C[C@H](CCF)OC(=O)CCl | 0.138 |

### C5H11BrN2O2

| isomer | enthalpy above the lowest of these (eV) |
| --- | --- |
| CN(C)COC(=O)NCBr | 0.000 |
| CN(C)CNC(=O)OCBr | 0.165 |
| COC[C@H](N)C(=O)NCBr | 0.249 |
| CN(C)COC(=O)[C@H](N)Br | 0.256 |
| CN(C)[C@H](N)C(=O)OCBr | 0.625 |
| CN(C)CC[C@H](Br)[N+](=O)[O-] | 3.380 |